Acidities of OC(S)c1ccccc1, calculated (gas phase, 298.15 K, from a machine-learned potential, ±0.02 eV):

| ion formed | atom | deprotonation enthalpy (eV) |
| --- | --- | --- |
| OC([S-])c1ccccc1 | S | 14.777 |